Geometry, computed (gas phase, Å, at the energy minimum):

O=C(Nc1ccc2c(c1)CCS2)[C@@H]1CCO[C@@H]2OCCC[C@@H]21, C17H21NO3S:

43
O=C(Nc1ccc2c(c1)CCS2)[C@@H]1CCO[C@@H]2OCCC[C@@H]21 C17H21NO3S
O 0.801 0.403 2.036
C 0.526 -0.553 1.329
N 0.750 -0.604 -0.013
C 1.122 0.475 -0.837
C 0.710 0.431 -2.171
C 1.052 1.447 -3.054
C 1.813 2.512 -2.590
C 2.233 2.558 -1.261
C 1.891 1.546 -0.375
C 3.113 3.741 -0.961
C 2.775 4.798 -2.011
S 2.374 3.886 -3.538
C -0.111 -1.802 1.933
C 0.575 -3.124 1.514
C -0.297 -3.914 0.544
O -0.935 -3.036 -0.375
C -1.958 -2.275 0.226
O -2.060 -1.174 -0.630
C -3.002 -0.204 -0.190
C -2.559 0.394 1.127
C -2.453 -0.716 2.167
C -1.627 -1.917 1.685
H 0.298 -1.371 -0.493
H 0.096 -0.395 -2.506
H 0.719 1.408 -4.082
H 2.205 1.578 0.655
H 2.966 4.123 0.049
H 4.160 3.442 -1.059
H 3.599 5.476 -2.215
H 1.899 5.374 -1.715
H 0.021 -1.649 3.003
H 0.769 -3.734 2.397
H 1.538 -2.912 1.051
H 0.297 -4.597 -0.059
H -1.050 -4.505 1.072
H -2.903 -2.842 0.199
H -3.991 -0.670 -0.090
H -3.048 0.537 -0.983
H -1.602 0.899 0.990
H -3.281 1.144 1.455
H -2.024 -0.339 3.095
H -3.463 -1.065 2.398
H -1.940 -2.777 2.284

Rotational constants (GHz): 0.577, 0.140, 0.138

O=C(Nc1ccc2c(c1)CCS2)[C@@H]1CCO[C@@H]2OCCC[C@H]21, C17H21NO3S:

43
O=C(Nc1ccc2c(c1)CCS2)[C@@H]1CCO[C@@H]2OCCC[C@H]21 C17H21NO3S
O 0.015 -1.208 -0.929
C -0.612 -0.261 -0.486
N -0.932 -0.104 0.831
C -0.644 -0.956 1.916
C -1.135 -0.573 3.167
C -0.919 -1.360 4.290
C -0.198 -2.540 4.154
C 0.307 -2.919 2.910
C 0.088 -2.138 1.784
C 1.121 -4.183 2.968
C 0.630 -4.944 4.199
S 0.197 -3.677 5.436
C -1.074 0.868 -1.388
C -1.917 0.324 -2.562
C -1.608 1.084 -3.850
O -1.454 2.475 -3.596
C -0.370 2.779 -2.780
O 0.679 3.302 -3.567
C 1.680 3.858 -2.723
C 2.274 2.822 -1.778
C 1.176 2.115 -0.985
C 0.137 1.594 -1.970
H -1.463 0.718 1.060
H -1.704 0.343 3.260
H -1.317 -1.058 5.249
H 0.469 -2.428 0.819
H 1.022 -4.782 2.064
H 2.176 -3.923 3.088
H 1.383 -5.604 4.622
H -0.266 -5.519 3.969
H -1.664 1.591 -0.815
H -2.977 0.405 -2.324
H -1.679 -0.730 -2.709
H -0.712 0.691 -4.333
H -2.430 1.003 -4.556
H -0.708 3.571 -2.094
H 1.243 4.682 -2.144
H 2.437 4.270 -3.386
H 2.986 3.310 -1.112
H 2.823 2.084 -2.365
H 0.705 2.816 -0.288
H 1.593 1.298 -0.394
H 0.642 0.905 -2.651

Rotational constants (GHz): 0.713, 0.097, 0.094

CO[P@@](=O)(O)OCc1cccs1, C6H9O4PS:

21
CO[P@@](=O)(O)OCc1cccs1 C6H9O4PS
C -1.870 3.331 -0.285
O -2.169 1.932 -0.380
P -1.114 0.921 0.173
O -0.636 1.088 1.541
O -1.892 -0.417 -0.126
O 0.052 1.033 -0.900
C 1.350 0.528 -0.523
C 1.329 -0.944 -0.283
C 1.198 -1.583 0.923
C 1.123 -2.996 0.790
C 1.195 -3.398 -0.515
S 1.356 -2.071 -1.580
H -1.633 3.595 0.742
H -2.762 3.854 -0.610
H -1.036 3.577 -0.939
H -1.508 -1.152 0.363
H 2.004 0.794 -1.348
H 1.674 1.036 0.383
H 1.140 -1.045 1.857
H 1.026 -3.680 1.618
H 1.173 -4.403 -0.902

Rotational constants (GHz): 1.774, 0.441, 0.422

C(=N\[C@@H]1CCCc2cnccc21)/C1CCSCC1, C15H20N2S:

38
C(=N\[C@@H]1CCCc2cnccc21)/C1CCSCC1 C15H20N2S
C 0.660 -0.303 -1.217
N -0.276 -0.301 -0.362
C -0.230 -1.318 0.676
C -1.438 -2.235 0.535
C -1.548 -3.161 1.738
C -1.839 -2.344 2.989
C -0.909 -1.165 3.122
C -0.767 -0.522 4.353
N 0.003 0.540 4.576
C 0.684 1.014 3.527
C 0.623 0.452 2.262
C -0.185 -0.661 2.042
C 0.736 0.680 -2.347
C 2.088 1.400 -2.300
C 2.299 2.302 -3.506
S 1.070 3.620 -3.604
C -0.402 2.572 -3.569
C -0.439 1.648 -2.362
H 1.483 -1.030 -1.159
H 0.681 -1.930 0.575
H -2.335 -1.616 0.456
H -1.348 -2.798 -0.395
H -0.611 -3.711 1.864
H -2.334 -3.899 1.581
H -2.868 -1.976 2.941
H -1.772 -2.963 3.885
H -1.314 -0.899 5.211
H 1.304 1.881 3.713
H 1.193 0.885 1.451
H 0.718 0.092 -3.276
H 2.892 0.660 -2.262
H 2.146 1.998 -1.387
H 2.268 1.715 -4.428
H 3.267 2.798 -3.459
H -1.249 3.256 -3.560
H -0.448 1.998 -4.498
H -0.431 2.239 -1.445
H -1.371 1.081 -2.363

Rotational constants (GHz): 0.781, 0.169, 0.150